Conformers of CP(C)ONC#C[C@H](N)n1nnc(C#N)n1 (computed, isolated molecules, atoms numbered as in the SMILES, hydrogens last, ±0.4 kJ/mol)

conformer	shape	energy above the lowest (kJ/mol)
1	C1-P2-O4-N5 180°; P2-O4-N5-C6 112°; C7-C8-N9-H25 -178°; C7-C8-N10-N11 -116°	0.0
2	C1-P2-O4-N5 82°; P2-O4-N5-C6 -111°; C7-C8-N9-H25 -180°; C7-C8-N10-N11 -111°	0.1
3	C1-P2-O4-N5 -179°; P2-O4-N5-C6 -119°; C7-C8-N9-H25 -57°; C7-C8-N10-N11 -115°	2.9
4	C1-P2-O4-N5 -81°; P2-O4-N5-C6 123°; C7-C8-N9-H25 -56°; C7-C8-N10-N11 -121°	3.1
5	C1-P2-O4-N5 -180°; P2-O4-N5-C6 -120°; C7-C8-N9-H25 -57°; C7-C8-N10-N11 50°	6.1